# Vibrations, computed (gas phase, harmonic)

## C=CCC(=O)CCC(=O)Cl, C7H9ClO2

Harmonic vibrations (cm^-1): 23, 34, 57, 84, 90, 180, 238, 270, 312, 400, 437, 457, 469, 482, 579, 676, 703, 838, 845, 940, 943, 961, 966, 1008, 1019, 1054, 1089, 1143, 1203, 1244, 1268, 1320, 1342, 1379, 1405, 1444, 1444, 1457, 1473, 1700, 1779, 1842, 3013, 3048, 3073, 3074, 3100, 3125, 3144, 3184, 3239
Zero-point energy: 4.004 eV
Entropy at 298.15 K (vibrations below 60 cm^-1 counted as 60): 444.6 J/(mol K)
Rotational constants (GHz): 3.487, 0.434, 0.427

## C=CCC(=O)CCC(=O)NC(C)=O, C9H13NO3

Harmonic vibrations (cm^-1): 11, 23, 36, 53, 76, 98, 118, 159, 196, 222, 252, 294, 320, 388, 397, 442, 523, 537, 554, 582, 594, 666, 683, 722, 792, 844, 888, 938, 940, 954, 971, 1001, 1019, 1048, 1068, 1076, 1080, 1162, 1181, 1219, 1253, 1269, 1304, 1307, 1326, 1385, 1413, 1418, 1449, 1456, 1459, 1460, 1476, 1481, 1510, 1689, 1771, 1774, 1791, 3045, 3049, 3056, 3070, 3101, 3111, 3112, 3144, 3147, 3166, 3179, 3239, 3606
Zero-point energy: 5.774 eV
Entropy at 298.15 K (vibrations below 60 cm^-1 counted as 60): 507.0 J/(mol K)
Rotational constants (GHz): 1.575, 0.375, 0.345

## C=CCC(=O)CCC(=O)OC, C8H12O3

Harmonic vibrations (cm^-1): 15, 31, 60, 81, 89, 147, 162, 184, 225, 279, 322, 356, 410, 456, 493, 563, 591, 657, 696, 810, 850, 891, 938, 944, 978, 998, 1018, 1029, 1064, 1093, 1145, 1186, 1204, 1218, 1245, 1249, 1277, 1318, 1342, 1395, 1417, 1444, 1454, 1461, 1472, 1482, 1497, 1509, 1698, 1778, 1791, 3013, 3045, 3066, 3072, 3073, 3101, 3128, 3143, 3149, 3181, 3184, 3238
Zero-point energy: 5.171 eV
Entropy at 298.15 K (vibrations below 60 cm^-1 counted as 60): 467.9 J/(mol K)
Rotational constants (GHz): 2.859, 0.466, 0.446